# Calculated conformers of OCC[C@H]1CCC[C@H](OCC#Cc2ccc(B(O)O)cc2Cl)C1 (isolated molecules, atoms numbered as in the SMILES, hydrogens last, ±0.4 kJ/mol)

conformer	shape	energy above the lowest (kJ/mol)
1	H24-O1-C2-C3 -57°; O1-C2-C3-C4 177°; C2-C3-C4-C5 64°; C7-C8-O9-C10 175°; C8-O9-C10-C11 -58°; C3 on C4 equatorial; O9 on C8 axial	0.0
2	H24-O1-C2-C3 179°; O1-C2-C3-C4 176°; C2-C3-C4-C5 66°; C7-C8-O9-C10 76°; C8-O9-C10-C11 64°; C3 on C4 equatorial; O9 on C8 axial	0.8
3	H24-O1-C2-C3 -61°; O1-C2-C3-C4 -61°; C2-C3-C4-C5 -49°; C7-C8-O9-C10 164°; C8-O9-C10-C11 -62°; C3 on C4 equatorial; O9 on C8 axial	5.3
4	H24-O1-C2-C3 180°; O1-C2-C3-C4 61°; C2-C3-C4-C5 150°; C7-C8-O9-C10 176°; C8-O9-C10-C11 -176°; C3 on C4 equatorial; O9 on C8 axial	6.8
5	H24-O1-C2-C3 70°; O1-C2-C3-C4 -59°; C2-C3-C4-C5 -180°; C7-C8-O9-C10 76°; C8-O9-C10-C11 177°; C3 on C4 axial; O9 on C8 equatorial	17.9